# Electron affinities of radicals, computed (gas phase, 298.15 K, ±0.4 kcal/mol)

| radical | anion | electron affinity (kcal/mol) |
| --- | --- | --- |
| C[C](C=O)CF | C[C-](C=O)CF | 50.0 |
| C[C](C=O)P(C)C | C[C-](C=O)P(C)C | 48.1 |
| C[C](N)C=O | C[C-](N)C=O | 23.0 |
| CC([NH])C=O | CC([NH-])C=O | 35.4 |
| C[C](S)C=O | C[C-](S)C=O | 39.8 |
| CC([S])C=O | CC([S-])C=O | 60.4 |
| C[C]([SiH3])C=O | C[C-]([SiH3])C=O | 51.6 |
| CCC([CH]C(=O)O)C=O | CCC(C=O)[CH-]C(=O)O | 52.2 |
| CCC(C=O)CC([O])=O | CCC(C=O)CC(=O)[O-] | 86.2 |
| CCC[C](C#N)C=O | CCC[C-](C#N)C=O | 64.5 |